Computed reaction energies (gas phase, 298.15 K, ±3 kJ/mol):

| reaction | type | reaction enthalpy (kJ/mol) | ΔG (kJ/mol) |
| --- | --- | --- | --- |
| CC(=O)NCOC(=O)C(O)F + methane (C) ⇌ CC(=O)NCOC=O + CC(O)F | exchange of groups with methane | 11.1 | 1.7 |
| CC(=O)NCOC(=O)C(O)F ⇌ CC(=O)NCOC(=O)C(=O)F + hydrogen ([H][H]) | loss of hydrogen from the alcohol | 72.0 | 35.0 |